Tautomers (calculated, gas phase, 298.15 K, from a machine-learned potential, ±0.5 kcal/mol):

tautomer A: tautomer B | ΔH (A to B) (kcal/mol) | ΔG (A to B) (kcal/mol)
C=C(O)N=c1[nH]cc(S(C)(=O)=O)[nH]1: CC(=O)Nc1nc(S(C)(=O)=O)c[nH]1 | -34.1 | -34.6
C=C(O)Nc1ncc(S(C)(=O)=O)[nH]1: CC(=O)Nc1nc(S(C)(=O)=O)c[nH]1 | -27.3 | -27.6
CC(=O)Nc1ncc(S(C)(=O)=O)[nH]1: CC(=O)Nc1nc(S(C)(=O)=O)c[nH]1 | -1.1 | -1.1
C=C(O)Nc1nc(S(C)(=O)=O)c[nH]1: CC(=O)Nc1nc(S(C)(=O)=O)c[nH]1 | -28.2 | -28.6
CC(=O)Nc1ncc([N+](=O)[O-])[nH]1: CC(=O)Nc1nc([N+](=O)[O-])c[nH]1 | -0.4 | -0.4
C=C(O)NC1=NC([N+](=O)[O-])C=N1: CC(=O)Nc1nc([N+](=O)[O-])c[nH]1 | -36.8 | -37.3
CC(=O)N=C1N=CC(=[N+]([O-])O)N1: CC(=O)Nc1nc([N+](=O)[O-])c[nH]1 | -26.8 | -26.9
C=C(O)NC1=NC(=[N+]([O-])O)C=N1: CC(=O)Nc1nc([N+](=O)[O-])c[nH]1 | -37.4 | -38.0
CC(O)=Nc1ncc[nH]1: CC(=O)Nc1ncc[nH]1 | -4.1 | -4.9
CC(=O)N=c1[nH]cc[nH]1: CC(=O)Nc1ncc[nH]1 | -5.5 | -5.7
C=C(O)Nc1ncc[nH]1: CC(=O)Nc1ncc[nH]1 | -26.7 | -26.6
C=C(O)N=c1[nH]cc[nH]1: CC(=O)Nc1ncc[nH]1 | -32.4 | -33.0